**Conformers (calculated, gas phase, atoms numbered as in the SMILES, hydrogens last, ±0.1 kcal/mol)**

CC(=O)/C=C\c1ccc(Cl)cc1

conformer: shape | energy above the lowest (kcal/mol)
1: C1-C2-C4-C5 -166°; C4-C5-C6-C7 -10° | 0.00
2: C1-C2-C4-C5 34°; C4-C5-C6-C7 -138° | 0.52

CC(=O)CC(=O)/C=C/C(=O)O

1: C1-C2-C4-C5 -79°; C2-C4-C5-O6 94°; C4-C5-C7-C8 10°; C7-C8-C9-O10 0°; C8-C9-O11-H19 -180° | 0.00
2: C1-C2-C4-C5 81°; C2-C4-C5-O6 -94°; C4-C5-C7-C8 -9°; C7-C8-C9-O10 -178°; C8-C9-O11-H19 -180° | 0.39
3: C1-C2-C4-C5 73°; C2-C4-C5-O6 -4°; C4-C5-C7-C8 180°; C7-C8-C9-O10 0°; C8-C9-O11-H19 180° | 1.27
4: C1-C2-C4-C5 -75°; C2-C4-C5-O6 3°; C4-C5-C7-C8 0°; C7-C8-C9-O10 -179°; C8-C9-O11-H19 -180° | 1.49

CC(=O)CC(=O)/C=C\C(=O)O

1: C1-C2-C4-C5 66°; C2-C4-C5-O6 14°; C4-C5-C7-C8 83°; C7-C8-C9-O10 -2°; C8-C9-O11-H19 -179° | 0.00
2: C1-C2-C4-C5 91°; C2-C4-C5-O6 -103°; C4-C5-C7-C8 170°; C7-C8-C9-O10 -169°; C8-C9-O11-H19 -3°; hydrogen bond O11-H···O6 1.65 Å | 0.22
3: C1-C2-C4-C5 -35°; C2-C4-C5-O6 61°; C4-C5-C7-C8 73°; C7-C8-C9-O10 6°; C8-C9-O11-H19 180° | 0.50
4: C1-C2-C4-C5 -159°; C2-C4-C5-O6 -150°; C4-C5-C7-C8 47°; C7-C8-C9-O10 -2°; C8-C9-O11-H19 180° | 0.64